Relaxed molecules, computed positions (Å). Atoms in the order of the SMILES, hydrogens last

atom x y z
C1 0.073 0.445 2.790
C2 0.472 -0.108 1.446
O3 1.435 0.316 0.830
N4 -0.303 -1.125 0.971
C5 -0.055 -1.714 -0.315
S6 -1.160 -1.151 -1.637
C7 -0.808 0.615 -1.638
C8 0.539 0.985 -2.204
F9 0.659 2.341 -2.162
F10 0.620 0.622 -3.509
H11 0.901 0.298 3.479
H12 -0.820 -0.022 3.197
H13 -0.089 1.515 2.689
H14 -1.151 -1.358 1.455
H15 -0.206 -2.791 -0.274
H16 0.981 -1.514 -0.569
H17 -1.578 1.076 -2.255
H18 -0.891 1.015 -0.629
H19 1.380 0.556 -1.664

Bonds of each atom but hydrogen, with their lengths:
C1: C2 1.507, H11 1.087, H12 1.087, H13 1.087
C2: C1 1.507, O3 1.219, N4 1.364
O3: C2 1.219
N4: C2 1.364, C5 1.436, H14 1.004
C5: N4 1.436, S6 1.813, H15 1.088, H16 1.085
S6: C5 1.813, C7 1.801
C7: S6 1.801, C8 1.507, H17 1.089, H18 1.089
C8: C7 1.507, F9 1.362, F10 1.357, H19 1.088
F9: C8 1.362
F10: C8 1.357

Double bond: C2=O3

SMILES: CC(=O)NCSCC(F)F

---

atom x y z
F1 -3.405 -0.669 -3.274
C2 -2.620 -0.752 -2.222
C3 -1.515 0.082 -1.950
C4 -1.063 -0.415 -0.767
C5 0.040 -0.056 0.116
C6 0.889 1.000 -0.215
C7 1.939 1.349 0.621
C8 2.137 0.633 1.795
Cl9 3.444 1.063 2.839
C10 1.304 -0.423 2.141
C11 0.256 -0.766 1.299
O12 -1.837 -1.450 -0.382
N13 -2.841 -1.663 -1.323
H14 -1.141 0.898 -2.539
H15 0.734 1.557 -1.129
H16 2.599 2.166 0.373
H17 1.477 -0.967 3.058
H18 -0.397 -1.585 1.559

Bonds of each atom but hydrogen, with their lengths:
F1: C2 1.315
C2: F1 1.315, C3 1.411, N13 1.299
C3: C2 1.411, C4 1.360, H14 1.074
C4: C3 1.360, C5 1.458, O12 1.349
C5: C4 1.458, C6 1.395, C11 1.397
C6: C5 1.395, C7 1.387, H15 1.082
C7: C6 1.387, C8 1.389, H16 1.079
C8: C7 1.389, Cl9 1.727, C10 1.389
Cl9: C8 1.727
C10: C8 1.389, C11 1.387, H17 1.080
C11: C5 1.397, C10 1.387, H18 1.079
O12: C4 1.349, N13 1.392
N13: C2 1.299, O12 1.392

Aromatic bonds: C2:C3, C2:N13, C3:C4, C4:O12, C5:C6, C5:C11, C6:C7, C7:C8, C8:C10, C10:C11, O12:N13

SMILES: Fc1cc(-c2ccc(Cl)cc2)on1

---

atom x y z
C1 -2.548 -0.384 0.509
N2 -1.285 -0.755 1.117
C3 -0.221 -0.124 0.856
C4 0.060 1.062 -0.022
C5 0.727 0.688 -1.356
C6 -0.132 -0.287 -2.150
C7 0.994 1.957 -2.152
S8 1.254 -0.784 1.656
C9 0.644 -1.830 2.935
O10 1.938 -1.598 0.689
O11 1.943 0.325 2.255
H12 -2.851 -1.198 -0.148
H13 -3.295 -0.310 1.297
H14 -2.532 0.542 -0.064
H15 0.713 1.736 0.534
H16 -0.870 1.594 -0.223
H17 1.680 0.205 -1.133
H18 -1.109 0.150 -2.367
H19 0.343 -0.530 -3.099
H20 -0.284 -1.219 -1.607
H21 1.614 2.656 -1.590
H22 1.504 1.727 -3.086
H23 0.057 2.460 -2.398
H24 1.543 -2.214 3.413
H25 0.057 -1.241 3.632
H26 0.056 -2.629 2.498

Bonds of each atom but hydrogen, with their lengths:
C1: N2 1.450, H12 1.089, H13 1.088, H14 1.089
N2: C1 1.450, C3 1.264
C3: N2 1.264, C4 1.502, S8 1.803
C4: C3 1.502, C5 1.538, H15 1.091, H16 1.090
C5: C4 1.538, C6 1.523, C7 1.522, H17 1.091
C6: C5 1.523, H18 1.092, H19 1.089, H20 1.089
C7: C5 1.522, H21 1.090, H22 1.089, H23 1.092
S8: C3 1.803, C9 1.761, O10 1.437, O11 1.436
C9: S8 1.761, H24 1.088, H25 1.085, H26 1.084
O10: S8 1.437
O11: S8 1.436

Double bonds: N2=C3, S8=O10, S8=O11

N2=C3 E: C1 and S8 on opposite sides

SMILES: C/N=C(\CC(C)C)S(C)(=O)=O